**Computed conformers (gas phase, atoms numbered as in the SMILES, hydrogens last, ±0.1 kcal/mol)**

N#C[C@](N)(F)Cc1ccc(Cl)cc1:

conformer: shape | ΔE (kcal/mol)
- 1: C2-C3-N4-H14 -58°; C2-C3-C6-C7 -176°; C3-C6-C7-C8 -80° | 0.00
- 2: C2-C3-N4-H14 -57°; C2-C3-C6-C7 57°; C3-C6-C7-C8 -95° | 1.16
- 3: C2-C3-N4-H14 -178°; C2-C3-C6-C7 -57°; C3-C6-C7-C8 -88° | 1.47
- 4: C2-C3-N4-H14 -43°; C2-C3-C6-C7 -67°; C3-C6-C7-C8 -95° | 2.40
- 5: C2-C3-N4-H14 -38°; C2-C3-C6-C7 59°; C3-C6-C7-C8 -94° | 3.72

N#CC(N)(N)Cc1ccc(C(F)(F)F)cc1:

- 1: C2-C3-N4-H17 -171°; C2-C3-N5-H19 -62°; C2-C3-C6-C7 66°; C3-C6-C7-C8 94°; C9-C10-C11-F12 -88° | 0.00
- 2: C2-C3-N4-H17 -174°; C2-C3-N5-H19 -56°; C2-C3-C6-C7 -171°; C3-C6-C7-C8 91°; C9-C10-C11-F12 38° | 1.20
- 3: C2-C3-N4-H17 -63°; C2-C3-N5-H19 -57°; C2-C3-C6-C7 -64°; C3-C6-C7-C8 -92°; C9-C10-C11-F12 -142° | 1.54
- 4: C2-C3-N4-H17 -165°; C2-C3-N5-H19 -61°; C2-C3-C6-C7 -54°; C3-C6-C7-C8 -86°; C9-C10-C11-F12 -53° | 1.57
- 5: C2-C3-N4-H17 54°; C2-C3-N5-H19 67°; C2-C3-C6-C7 179°; C3-C6-C7-C8 -89°; C9-C10-C11-F12 -86° | 2.26

N#CC(N)(N)Cc1ccc([N+](=O)[O-])cc1:

- 1: C2-C3-N4-H16 -53°; C2-C3-N5-H18 -62°; C2-C3-C6-C7 66°; C3-C6-C7-C8 -86°; C9-C10-N11-O12 -2° | 0.00
- 2: C2-C3-N4-H16 56°; C2-C3-N5-H18 54°; C2-C3-C6-C7 171°; C3-C6-C7-C8 89°; C9-C10-N11-O12 -179° | 1.09
- 3: C2-C3-N4-H16 -166°; C2-C3-N5-H18 -61°; C2-C3-C6-C7 -53°; C3-C6-C7-C8 92°; C9-C10-N11-O12 -180° | 1.27
- 4: C2-C3-N4-H16 56°; C2-C3-N5-H18 -55°; C2-C3-C6-C7 63°; C3-C6-C7-C8 -87°; C9-C10-N11-O12 -2° | 1.52
- 5: C2-C3-N4-H16 55°; C2-C3-N5-H18 66°; C2-C3-C6-C7 179°; C3-C6-C7-C8 -89°; C9-C10-N11-O12 -179° | 2.47

N#CC(N)(N)Cc1ccncc1:

- 1: C2-C3-N4-H13 53°; C2-C3-N5-H15 62°; C2-C3-C6-C7 -67°; C3-C6-C7-C8 -94° | 0.00
- 2: C2-C3-N4-H13 -55°; C2-C3-N5-H15 62°; C2-C3-C6-C7 -171°; C3-C6-C7-C8 -88° | 1.18
- 3: C2-C3-N4-H13 -59°; C2-C3-N5-H15 -54°; C2-C3-C6-C7 -64°; C3-C6-C7-C8 -93° | 1.55
- 4: C2-C3-N4-H13 60°; C2-C3-N5-H15 -60°; C2-C3-C6-C7 180°; C3-C6-C7-C8 -89° | 1.55
- 5: C2-C3-N4-H13 173°; C2-C3-N5-H15 -176°; C2-C3-C6-C7 179°; C3-C6-C7-C8 89° | 2.13

N#C[C@](N)(O)CO:

- 1: C2-C3-N4-H8 -56°; C2-C3-O5-H10 -80°; C2-C3-C6-O7 69°; C3-C6-O7-H13 -80°; hydrogen bond O5-H···O7 2.18 Å | 0.00
- 2: C2-C3-N4-H8 -72°; C2-C3-O5-H10 -157°; C2-C3-C6-O7 173°; C3-C6-O7-H13 58°; hydrogen bond O5-H···O7 2.19 Å | 0.34
- 3: C2-C3-N4-H8 -42°; C2-C3-O5-H10 156°; C2-C3-C6-O7 -64°; C3-C6-O7-H13 75° | 0.85
- 4: C2-C3-N4-H8 174°; C2-C3-O5-H10 64°; C2-C3-C6-O7 -180°; C3-C6-O7-H13 -65° | 1.15
- 5: C2-C3-N4-H8 -171°; C2-C3-O5-H10 -77°; C2-C3-C6-O7 71°; C3-C6-O7-H13 -175°; hydrogen bond O5-H···O7 2.12 Å | 1.52

N#C[C@](N)(S)CCl:

- 1: C2-C3-N4-H8 63°; C2-C3-S5-H10 170°; C2-C3-C6-Cl7 -65° | 0.00
- 2: C2-C3-N4-H8 -66°; C2-C3-S5-H10 -172°; C2-C3-C6-Cl7 -179° | 0.72
- 3: C2-C3-N4-H8 -62°; C2-C3-S5-H10 44°; C2-C3-C6-Cl7 178° | 1.10
- 4: C2-C3-N4-H8 58°; C2-C3-S5-H10 -71°; C2-C3-C6-Cl7 -64° | 2.58
- 5: C2-C3-N4-H8 -58°; C2-C3-S5-H10 -52°; C2-C3-C6-Cl7 -59° | 2.69